Computed isomers (gas phase, 298.15 K, ±0.01 eV)

**C9H9F**

isomer: ΔH relative to the lowest isomer listed (eV)
C/C=C\c1ccc(F)cc1: 0.082
C/C=C/c1ccc(F)cc1: 0.000

**C18H15N3O3**

C#C[C@H]1C[C@@H](C(C)=O)c2c(ncc3ccc(/C=C\[N+](=O)[O-])cc23)N1: 0.245
C#C[C@H]1C[C@H](C(C)=O)c2c(ncc3ccc(/C=C\[N+](=O)[O-])cc23)N1: 0.227
C#C[C@H]1C[C@@H](C(C)=O)c2c(ncc3ccc(/C=C/[N+](=O)[O-])cc23)N1: 0.031
C#C[C@H]1C[C@H](C(C)=O)c2c(ncc3ccc(/C=C/[N+](=O)[O-])cc23)N1: 0.000

**C9H13P**

C=C(C#CC)/C=C\P(C)C: 0.131
C=C(C#CC)/C=C/P(C)C: 0.000

**C2H3FN2O2**

O=[N+]([O-])C/N=C/F: 0.033
O=[N+]([O-])C/N=C\F: 0.000

**C11H12ClNO2**

O=[N+]([O-])c1ccc([C@H]2CC[C@H](Cl)C2)cc1: 0.012
O=[N+]([O-])c1ccc([C@H]2CC[C@@H](Cl)C2)cc1: 0.000

**C13H14N2O**

CC(=O)N[C@H]1CC[C@H]1c1ccc(C#N)cc1: 0.029
CC(=O)N[C@H]1CC[C@@H]1c1ccc(C#N)cc1: 0.000